# Isomers, computed (gas phase, 298.15 K, from a machine-learned potential, ±0.2 kcal/mol)

## C15H24N2O

isomer	relative enthalpy (kcal/mol)
C(=N\[C@]12CCCC[C@H]1N[C@@H]1C[C@@H]12)/[C@H]1CCCOC1	0.0
C(=N/[C@]12CCCC[C@H]1N[C@@H]1C[C@@H]12)/[C@H]1CCCOC1	3.5
C(=N/[C@]12CCCC[C@H]1N[C@H]1C[C@H]12)/[C@H]1CCCOC1	10.9

## C12H14O

isomer	relative enthalpy (kcal/mol)
C[C@H]1C[C@@H]1/C=C\Oc1ccccc1	0.0
C[C@H]1C[C@@H]1/C=C/Oc1ccccc1	0.8
C[C@H]1C[C@H]1/C=C\Oc1ccccc1	1.1
C[C@H]1C[C@H]1/C=C/Oc1ccccc1	1.7

## C10H20OSSi

isomer	relative enthalpy (kcal/mol)
C=C[C@H](OC/C=C/[Si](C)(C)C)SC	0.0
C=C[C@H](OC/C=C\[Si](C)(C)C)SC	1.5

## C7H15NO

isomer	relative enthalpy (kcal/mol)
CO[C@H]1CCCC[C@@H]1N	0.0
CO[C@H]1CCCC[C@H]1N	0.7

## C12H24N2O

isomer	relative enthalpy (kcal/mol)
C1CCN[C@H](OC[C@@H]2CCCCN2)CC1	0.0
C1CCN[C@H](OC[C@H]2CCCCN2)CC1	3.6

## C9H17NO

isomer	relative enthalpy (kcal/mol)
CN(C)[C@]12CCC[C@H]1CCO2	0.0
CN(C)[C@]12CCC[C@@H]1CCO2	17.5